## Calculated heats of reaction (gas phase, 298.15 K, ±0.5 to 1.1 kcal/mol)

reaction	type	ΔH (kcal/mol)	ΔG (kcal/mol)
CC(C)CSCC=O + O -> CC(C)CSCC(O)O	hydration of the carbonyl group	-8.5	3.5
COc1cncn1C#N + O[N+](=O)[O-] -> COc1cnc([N+](=O)[O-])n1C#N + O	nitration of the aromatic ring with nitric acid	-20.0	-18.6
CC(=O)OC1CCC(Cl)CC1 + ClCl -> CC(=O)OC1CCC(Cl)C(Cl)C1 + Cl	chlorination of a saturated carbon	-28.8	-28.4
Fc1nnn(C#CNCc2ccc3[nH]nnc3n2)n1 + O[N+](=O)[O-] -> O=[N+]([O-])c1cc(CNC#Cn2nnc(F)n2)nc2nn[nH]c12 + O	nitration of the aromatic ring with nitric acid	-27.0	-25.0
C#COC(F)(F)F + [H][H] -> C=COC(F)(F)F	hydrogenation of the C#C bond to C=C	-56.1	-47.5
O=S(=O)(O)OCCC(F)(F)F + C -> CC(F)(F)F + CCOS(=O)(=O)O	exchange of groups with methane	-1.4	-3.7
CC(C)COC(=O)CC(C)C + ClCl -> CC(C)COC(=O)CC(C)(C)Cl + Cl	chlorination of a saturated carbon	-32.2	-30.7
C=C(F)COC=CS(C)=O + ClCl -> C=C(F)COC=CS(=O)CCl + Cl	chlorination of a saturated carbon	-24.9	-24.1